**Conformers, calculated (gas phase, atoms numbered as in the SMILES, hydrogens last, ±0.4 kJ/mol)**

O=CN(CCCO)Cc1cccs1:

conformer: shape | ΔE (kJ/mol)
1: O1-C2-N3-C4 4°; C2-N3-C4-C5 -97°; N3-C4-C5-C6 83°; C4-C5-C6-O7 -66°; C5-C6-O7-H21 78°; hydrogen bond O7-H···O1 1.92 Å | 0.0
2: O1-C2-N3-C4 -2°; C2-N3-C4-C5 81°; N3-C4-C5-C6 55°; C4-C5-C6-O7 54°; C5-C6-O7-H21 66° | 5.5
3: O1-C2-N3-C4 1°; C2-N3-C4-C5 78°; N3-C4-C5-C6 173°; C4-C5-C6-O7 -61°; C5-C6-O7-H21 -55° | 10.7
4: O1-C2-N3-C4 171°; C2-N3-C4-C5 -78°; N3-C4-C5-C6 -166°; C4-C5-C6-O7 61°; C5-C6-O7-H21 54° | 10.8
5: O1-C2-N3-C4 -171°; C2-N3-C4-C5 88°; N3-C4-C5-C6 -178°; C4-C5-C6-O7 61°; C5-C6-O7-H21 178° | 11.6

NC(=O)c1cccnc1CC(=O)O:

1: H14-N1-C2-O3 166°; N1-C2-C4-C5 141°; N8-C9-C10-C11 -84°; C9-C10-C11-O12 -52°; C10-C11-O13-H21 179°; hydrogen bond N1-H···O12 1.96 Å | 0.0
2: H14-N1-C2-O3 172°; N1-C2-C4-C5 145°; N8-C9-C10-C11 -78°; C9-C10-C11-O12 -110°; C10-C11-O13-H21 -10°; hydrogen bond N1-H···O12 2.14 Å; hydrogen bond O13-H···N8 2.15 Å | 4.5
3: H14-N1-C2-O3 168°; N1-C2-C4-C5 -40°; N8-C9-C10-C11 -84°; C9-C10-C11-O12 109°; C10-C11-O13-H21 -5°; hydrogen bond O13-H···O3 1.73 Å | 7.3
4: H14-N1-C2-O3 8°; N1-C2-C4-C5 -27°; N8-C9-C10-C11 -101°; C9-C10-C11-O12 14°; C10-C11-O13-H21 -179° | 11.8
5: H14-N1-C2-O3 162°; N1-C2-C4-C5 -46°; N8-C9-C10-C11 47°; C9-C10-C11-O12 141°; C10-C11-O13-H21 9°; hydrogen bond O13-H···N8 1.80 Å | 12.7

CC(=O)CCOCc1ccc(C#N)cc1:

1: C1-C2-C4-C5 158°; C2-C4-C5-O6 -84°; C4-C5-O6-C7 74°; C5-O6-C7-C8 -93°; O6-C7-C8-C9 149° | 0.0
2: C1-C2-C4-C5 178°; C2-C4-C5-O6 178°; C4-C5-O6-C7 179°; C5-O6-C7-C8 178°; O6-C7-C8-C9 -5° | 3.8
3: C1-C2-C4-C5 176°; C2-C4-C5-O6 179°; C4-C5-O6-C7 179°; C5-O6-C7-C8 -71°; O6-C7-C8-C9 130° | 3.9
4: C1-C2-C4-C5 -47°; C2-C4-C5-O6 -62°; C4-C5-O6-C7 176°; C5-O6-C7-C8 -74°; O6-C7-C8-C9 117° | 6.0
5: C1-C2-C4-C5 -180°; C2-C4-C5-O6 180°; C4-C5-O6-C7 -180°; C5-O6-C7-C8 -180°; O6-C7-C8-C9 -89° | 6.5

CC[C@]12C[C@H](C)[C@H]1[C@@H]([Si](C)(C)C)[C@H]2Cl:

1: C1-C2-C3-C4 -72°; C7-C8-Si9-C10 -58° | 0.0
2: C1-C2-C3-C4 165°; C7-C8-Si9-C10 64° | 2.4
3: C1-C2-C3-C4 -69°; C7-C8-Si9-C10 173° | 6.3
4: C1-C2-C3-C4 52°; C7-C8-Si9-C10 174° | 9.3
5: C1-C2-C3-C4 161°; C7-C8-Si9-C10 -69° | 9.4